**Acidities, computed (gas phase, 298.15 K, from a machine-learned potential, ±2 kJ/mol)**

Cc1ccc(CCC(=O)O)cc1

| ion formed | atom | deprotonation enthalpy (kJ/mol) |
| --- | --- | --- |
| Cc1ccc(CCC(=O)[O-])cc1 | O | 1434 |
| Cc1ccc(C[CH-]C(=O)O)cc1 | C | 1525 |

N#CC(CB(O)O)C(=O)O

| ion formed | atom | deprotonation enthalpy (kJ/mol) |
| --- | --- | --- |
| N#CC(CB([O-])O)C(=O)O | O | 1435 |

N#CC(CCCO)C(=O)O

| ion formed | atom | deprotonation enthalpy (kJ/mol) |
| --- | --- | --- |
| N#C[C-](CCCO)C(=O)O | C | 1368 |
| N#CC(CCCO)C(=O)[O-] | O | 1371 |

N#CCC(CCC(=O)O)C(=O)O

| ion formed | atom | deprotonation enthalpy (kJ/mol) |
| --- | --- | --- |
| N#CCC(CCC(=O)O)C(=O)[O-] | O | 1316 |
| N#CCC(CCC(=O)[O-])C(=O)O | O | 1326 |
| N#CC[C-](CCC(=O)O)C(=O)O | C | 1413 |
| N#CCC(C[CH-]C(=O)O)C(=O)O | C | 1471 |
| N#C[CH-]C(CCC(=O)O)C(=O)O | C | 1509 |

N#CCC(C[SiH3])C(=O)O

| ion formed | atom | deprotonation enthalpy (kJ/mol) |
| --- | --- | --- |
| N#CC[C-](C[SiH3])C(=O)O | C | 1466 |
| N#C[CH-]C(C[SiH3])C(=O)O | C | 1497 |

N#CCC(N)C(=O)O

| ion formed | atom | deprotonation enthalpy (kJ/mol) |
| --- | --- | --- |
| N#CCC(N)C(=O)[O-] | O | 1376 |
| N#CC[C-](N)C(=O)O | C | 1488 |
| N#C[CH-]C(N)C(=O)O | C | 1497 |

N#CCCC(C(=O)O)C(=O)O

| ion formed | atom | deprotonation enthalpy (kJ/mol) |
| --- | --- | --- |
| N#CCCC(C(=O)[O-])C(=O)O | O | 1306 |
| N#CCC[C-](C(=O)O)C(=O)O | C | 1344 |
| N#C[CH-]CC(C(=O)O)C(=O)O | C | 1504 |

N#CCCC(CCO)C(=O)O

| ion formed | atom | deprotonation enthalpy (kJ/mol) |
| --- | --- | --- |
| N#CCCC(CCO)C(=O)[O-] | O | 1354 |
| N#CCC[C-](CCO)C(=O)O | C | 1458 |
| N#C[CH-]CC(CCO)C(=O)O | C | 1507 |
| N#CCCC(CC[O-])C(=O)O | O | 1508 |